# Calculated conformers (gas phase, atoms numbered as in the SMILES, hydrogens last, from a machine-learned potential, ±0.1 kcal/mol)

## CC(=O)OC[C@@H](Cl)c1ccc([N+](=O)[O-])cc1

{"conformer": "1", "shape": "C1-C2-O4-C5 179°; C2-O4-C5-C6 -72°; O4-C5-C6-Cl7 -171°; C5-C6-C8-C9 -68°; C10-C11-N12-O13 -179°", "relative_energy_kcal_per_mol": 0.00}
{"conformer": "2", "shape": "C1-C2-O4-C5 -178°; C2-O4-C5-C6 76°; O4-C5-C6-Cl7 59°; C5-C6-C8-C9 -78°; C10-C11-N12-O13 0°", "relative_energy_kcal_per_mol": 0.12}
{"conformer": "3", "shape": "C1-C2-O4-C5 -179°; C2-O4-C5-C6 173°; O4-C5-C6-Cl7 176°; C5-C6-C8-C9 116°; C10-C11-N12-O13 -179°", "relative_energy_kcal_per_mol": 0.93}
{"conformer": "4", "shape": "C1-C2-O4-C5 178°; C2-O4-C5-C6 -101°; O4-C5-C6-Cl7 -68°; C5-C6-C8-C9 -86°; C10-C11-N12-O13 3°", "relative_energy_kcal_per_mol": 1.15}
{"conformer": "5", "shape": "C1-C2-O4-C5 180°; C2-O4-C5-C6 -172°; O4-C5-C6-Cl7 65°; C5-C6-C8-C9 -66°; C10-C11-N12-O13 180°", "relative_energy_kcal_per_mol": 1.35}

## CC(=O)OC[C@@H](Cl)c1cccs1

{"conformer": "1", "shape": "C1-C2-O4-C5 179°; C2-O4-C5-C6 -74°; O4-C5-C6-Cl7 -175°; C5-C6-C8-C9 122°", "relative_energy_kcal_per_mol": 0.00}
{"conformer": "2", "shape": "C1-C2-O4-C5 -179°; C2-O4-C5-C6 76°; O4-C5-C6-Cl7 57°; C5-C6-C8-C9 118°", "relative_energy_kcal_per_mol": 0.22}
{"conformer": "3", "shape": "C1-C2-O4-C5 178°; C2-O4-C5-C6 -75°; O4-C5-C6-Cl7 -175°; C5-C6-C8-C9 -69°", "relative_energy_kcal_per_mol": 0.58}
{"conformer": "4", "shape": "C1-C2-O4-C5 -179°; C2-O4-C5-C6 174°; O4-C5-C6-Cl7 175°; C5-C6-C8-C9 125°", "relative_energy_kcal_per_mol": 0.95}
{"conformer": "5", "shape": "C1-C2-O4-C5 178°; C2-O4-C5-C6 -174°; O4-C5-C6-Cl7 64°; C5-C6-C8-C9 124°", "relative_energy_kcal_per_mol": 1.12}

## CC(C)(C)[C@@H](Cl)CC=O

{"conformer": "1", "shape": "C1-C2-C5-Cl6 173°; C2-C5-C7-C8 162°; C5-C7-C8-O9 -18°", "relative_energy_kcal_per_mol": 0.00}
{"conformer": "2", "shape": "C1-C2-C5-Cl6 -59°; C2-C5-C7-C8 93°; C5-C7-C8-O9 10°", "relative_energy_kcal_per_mol": 0.54}
{"conformer": "3", "shape": "C1-C2-C5-Cl6 63°; C2-C5-C7-C8 -63°; C5-C7-C8-O9 134°", "relative_energy_kcal_per_mol": 0.97}
{"conformer": "4", "shape": "C1-C2-C5-Cl6 177°; C2-C5-C7-C8 -74°; C5-C7-C8-O9 3°", "relative_energy_kcal_per_mol": 4.31}